Computed conformers of CC(C)[C@@H]1C[C@H]1Oc1ccc2c(c1)CC2 (isolated molecules, atoms numbered as in the SMILES, hydrogens last, from a machine-learned potential, ±0.004 eV):

| conformer | shape | relative energy (eV) |
| --- | --- | --- |
| 1 | C1-C2-C4-C5 155°; C5-C6-O7-C8 -83°; C6-O7-C8-C9 -178° | 0.000 |
| 2 | C1-C2-C4-C5 154°; C5-C6-O7-C8 -83°; C6-O7-C8-C9 2° | 0.007 |
| 3 | C1-C2-C4-C5 -74°; C5-C6-O7-C8 156°; C6-O7-C8-C9 -175° | 0.022 |
| 4 | C1-C2-C4-C5 -74°; C5-C6-O7-C8 152°; C6-O7-C8-C9 -169° | 0.023 |
| 5 | C1-C2-C4-C5 45°; C5-C6-O7-C8 151°; C6-O7-C8-C9 179° | 0.048 |